## Bond strengths of O=[N+]([O-])c1c[nH]c(C(F)(F)F)n1 (computed, gas phase, 298.15 K, ±0.02 eV)

bond,radicals formed,bond dissociation enthalpy (eV)
C-H,O=[N+]([O-])c1[c][nH]c(C(F)(F)F)n1 + [H] (hydrogen atom),5.359
C-F,O=[N+]([O-])c1c[nH]c([C](F)F)n1 + [F] (fluorine atom),5.179
C-C,O=[N+]([O-])c1c[nH][c]n1 + F[C](F)F,4.821
N-H,O=[N+]([O-])C1=C[N]C(C(F)(F)F)=N1 + [H] (hydrogen atom),4.478
C-N,O=[N+][O-] + FC(F)(F)c1n[c]c[nH]1,3.220